**Computed isomers (gas phase, 298.15 K)**

C9H17ClN2O2S (±0.011 eV)

isomer,enthalpy above the lowest of these (eV)
Cl[C@H](O[C@@H]1NCCCS1)[C@H]1CCNCO1,0.000
Cl[C@H](O[C@@H]1NCCCS1)[C@@H]1CCNCO1,0.071
Cl[C@H](O[C@H]1NCCCS1)[C@H]1CCNCO1,0.108
Cl[C@H](O[C@H]1NCCCS1)[C@@H]1CCNCO1,0.201

C13H11NO (±0.011 eV)

isomer,enthalpy above the lowest of these (eV)
C(=C/c1ccncc1)/Oc1ccccc1,0.000
C(=C\c1ccncc1)/Oc1ccccc1,0.020

C8H5FN4O2 (±0.03 eV)

isomer,enthalpy above the lowest of these (eV)
N#Cc1ncc(N(C=O)C(=O)CF)cn1,0.000
O=CN(O)c1ncc2ncc(F)cc2n1,0.509
O=C(c1ccc(O)c(F)c1)c1nn[nH]n1,0.590
O/N=C/c1cc(O)c2cnnnc2c1F,2.621

C6H9NO3 (±0.009 eV)

isomer,enthalpy above the lowest of these (eV)
CC(=O)O/C=C\CC(N)=O,0.000
CC(=O)O/C=C/CC(N)=O,0.019